Computed interaction energies (isolated molecules, molecules kept rigid in the shapes that they have in contact, zero with the same shapes far apart, ±0.1 kcal/mol):

C=CCN=C and CN, N···H

distance (Å)  interaction energy (kcal/mol)
1.86          -2.0
2.06          -4.1
2.26          -4.6
2.46          -4.3
2.66          -3.8
2.96          -2.9
3.26          -2.1
3.76          -1.3
4.26          -0.8
5.26          -0.3
6.26          -0.1
8.26          0.0

CNC and CC(C)=O, N···C

distance (Å)  interaction energy (kcal/mol)
2.64          -2.8
2.84          -5.0
3.04          -5.5
3.24          -5.2
3.44          -4.6
3.74          -3.6
4.04          -2.7
4.54          -1.6
5.04          -1.0
6.04          -0.4
7.04          -0.2
9.04          -0.1

NCN=C=O and Cc1ccccc1, C···C

distance (Å)  interaction energy (kcal/mol)
2.88          -3.3
3.08          -5.6
3.28          -6.1
3.48          -5.8
3.68          -5.2
3.98          -4.1
4.28          -3.1
4.78          -2.0
5.28          -1.3
6.28          -0.5
7.28          -0.3
9.28          -0.1

C#CCC(=O)Cl and CF, C···F

distance (Å)  interaction energy (kcal/mol)
2.44          -2.0
2.64          -4.0
2.84          -4.4
3.04          -4.2
3.24          -3.7
3.54          -2.9
3.84          -2.2
4.34          -1.4
4.84          -1.0
5.84          -0.5
6.84          -0.3
8.84          -0.1

CCCC(N)=S and CNC(C)=O, H···O

distance (Å)  interaction energy (kcal/mol)
1.44          -4.7
1.64          -9.9
1.84          -11.1
2.04          -10.4
2.24          -9.2
2.54          -7.1
2.84          -5.4
3.34          -3.4
3.84          -2.3
4.84          -1.1
5.84          -0.6
7.84          -0.3

ClC(Cl)Cl and [SiH4], Cl···Si

distance (Å)  interaction energy (kcal/mol)
3.27          -0.7
3.47          -1.6
3.67          -1.8
3.87          -1.7
4.07          -1.4
4.37          -1.1
4.67          -0.8
5.17          -0.4
5.67          -0.2
6.67          -0.1
7.67          0.0
9.67          0.0